# Computed geometry and vibrations of [SiH3]C=C=Cc1ccncc1, C8H9NSi (gas phase, Å, at the energy minimum)

Vibrational wavenumbers, cm⁻¹: 38, 54, 90, 132, 145, 259, 319, 385, 422, 455, 498, 601, 626, 659, 678, 734, 763, 778, 839, 843, 878, 889, 941, 958, 973, 980, 1004, 1007, 1077, 1090, 1108, 1215, 1221, 1242, 1262, 1352, 1410, 1453, 1532, 1606, 1643, 1986, 2255, 2256, 2277, 3123, 3158, 3171, 3172, 3192, 3194
Zero-point energy: 370 kJ/mol
Entropy at 298.15 K (vibrations below 60 cm^-1 counted as 60): 418.1 J/(mol K)
Rotational constants (GHz): 3.197, 0.484, 0.446

19
[SiH3]C=C=Cc1ccncc1
H -1.5565 -3.1014 -0.2598
C 0.9035 -1.3723 -0.1962
H -0.2529 0.7420 -1.3896
C -0.7359 2.6366 -0.5077
H -0.1328 -4.8013 -1.2214
H -1.2298 -3.2277 -2.6509
C -0.2251 1.3484 -0.4946
Si -0.5936 -3.4041 -1.3314
H 1.3260 -0.7896 1.7392
H 0.7424 1.3643 2.7373
H -1.1661 3.0385 -1.4160
C -0.2092 2.9697 1.6763
H 1.6816 -2.2881 -1.8699
C 0.3287 1.6938 1.7939
C 0.3272 0.8489 0.6862
N -0.7384 3.4543 0.5518
C 0.8547 -2.2457 -1.1661
H -0.2141 3.6359 2.5296
C 0.8902 -0.5024 0.7893